Calculated forces (±0.9 kJ/mol/Å), one bond to hydrogen stretched or pressed. Atoms in the order of the SMILES, hydrogens last

molecule,bond,relaxed length (Å),length (Å),"force on H, away from its neighbour (kJ/mol/Å)",energy above the relaxed shape (kJ/mol)
CC(C)(C)c1cccc(CCl)c1,C4–H21,1.090,1.003,355.4,14.2
C=C(C)[C@H]1CC[C@@H]1[C@H]1CO1,C9–H24,1.084,1.408,-445.1,98.3